Geometry, computed (gas phase, Å, at the energy minimum):

C#CCC[P@H]C(=C)C, C7H11P:

Rotational constants (GHz): 2.462, 1.110, 1.009

19
C7H11P
H -0.3298 1.6940 0.9368
H -0.3329 -0.5644 2.5527
H -0.9037 -1.6266 1.2854
H 1.0920 -1.0229 -0.1217
H -0.1679 1.1235 -2.8376
H -2.7547 -0.7387 -1.4559
C -1.6795 -0.7758 -1.6353
H 3.2909 1.9857 1.8444
H -1.3146 -1.7049 -1.1924
H 1.5240 -1.8084 1.3886
P -1.3008 0.6885 0.7462
H -1.5048 -0.8218 -2.7090
C -0.3338 -0.7144 1.4720
C 1.0992 -0.8978 0.9625
H 0.2393 2.1116 -1.3277
C 1.9680 0.2278 1.2983
C 2.6675 1.1651 1.5905
C -0.2661 1.2630 -1.7675
C -0.9924 0.4166 -1.0302

C[Si](C)(C)[C@H]1CCC[C@@H](N)C[C@H](C(N)=O)C1, C12H26N2OSi:

Rotational constants (GHz): 0.677, 0.300, 0.233

42
C12H26N2OSi
H -2.7447 0.1275 1.6449
H 3.6010 1.7715 -2.4785
C -0.9051 1.5884 2.5345
H 1.5186 -1.4863 -1.4020
C 0.9147 -1.1472 -0.5553
H -2.8478 -1.6455 3.3732
O -0.9429 2.7806 2.2870
H 0.1400 -0.1320 1.9417
C 0.5011 2.7566 -2.6094
H 1.5834 -0.9444 -3.7090
C 0.0034 -2.3371 -0.1934
C -0.4553 -2.4668 1.2626
C -0.6062 0.5226 1.4881
H 0.5643 -3.2437 -0.4276
H -1.4342 1.7179 4.4894
H -1.6528 -2.7408 3.4458
H -2.5756 -2.3206 1.1565
N -1.1178 1.0847 3.7783
H 0.3415 -2.1249 1.9279
H 0.9309 1.6374 0.5240
C -1.8604 -0.3178 1.1819
H 1.7637 0.5395 -4.6369
C -0.0067 1.1523 0.2355
H 0.5757 3.4068 -1.7373
C 0.2409 0.1875 -0.9345
H -2.0474 -0.3068 0.1085
H -0.7196 -0.0505 -1.4089
H -0.5538 2.6829 -2.8801
H 3.4761 0.2820 -1.5464
C 3.0113 1.2536 -1.7202
C 1.1789 0.0588 -3.8509
H -0.8628 -2.3440 -0.8623
N -1.8845 -1.8144 3.1073
H 0.1552 -0.0426 -4.2150
H 1.6299 -0.9787 0.2564
H 1.0213 3.2447 -3.4355
H -1.2337 0.0871 3.8929
H -0.5932 -3.5280 1.4889
C -1.7595 -1.7692 1.6401
H -0.6651 1.9591 -0.0898
Si 1.2341 1.0704 -2.2762
H 3.0829 1.8294 -0.7963